**Acidities (computed, gas phase, 298.15 K, from a machine-learned potential, ±0.02 eV)**

Cc1ccc(C(=O)C(N)=O)cc1

ion formed,atom,deprotonation enthalpy (eV)
Cc1ccc(C(=O)C([NH-])=O)cc1,N,15.257

N#CC(=O)C(=O)C(=O)O

ion formed,atom,deprotonation enthalpy (eV)
N#CC(=O)C(=O)C(=O)[O-],O,13.519

N#CCC(=O)C(=O)C1CO1

ion formed,atom,deprotonation enthalpy (eV)
N#C[CH-]C(=O)C(=O)C1CO1,C,13.998
N#CCC(=O)C(=O)[C-]1CO1,C,15.063

N#CCC(=O)C(=O)CCl

ion formed,atom,deprotonation enthalpy (eV)
N#C[CH-]C(=O)C(=O)CCl,C,13.865
N#CCC(=O)C(=O)[CH-]Cl,C,14.304

N#Cc1ccc(C(=O)C(=O)C(=O)O)cc1

ion formed,atom,deprotonation enthalpy (eV)
N#Cc1ccc(C(=O)C(=O)C(=O)[O-])cc1,O,13.778